# Bonds broken and formed, calculated (isolated molecules, 298.15 K, bond dissociation enthalpies in kJ/mol, ±2 kJ/mol)

CC(C)c1cccc(CO)c1 + CCl -> C + CC(C)c1cccc(CO)c1Cl
Broken: H-C in CC(C)c1cccc(CO)c1 471.0, C-Cl in CCl 349.7
Formed: H-C in C 438.0, C-Cl in CC(C)c1cccc(CO)c1Cl 406.0
ΔH = 820.7 - 844.0 = -23.3 kJ/mol

CC(C)c1cccc([N+](=O)[O-])c1 + ClCl -> CCl + CC(Cl)c1cccc([N+](=O)[O-])c1
Broken: C-C in CC(C)c1cccc([N+](=O)[O-])c1 321.9, Cl-Cl in ClCl 242.0
Formed: C-Cl in CCl 349.7, C-Cl in CC(Cl)c1cccc([N+](=O)[O-])c1 300.2
ΔH = 563.9 - 649.9 = -86.0 kJ/mol